Reaction enthalpies from bond strengths (calculated, isolated molecules, 298.15 K, bond dissociation enthalpies in kcal/mol, machine-learned potential, ±0.5 kcal/mol)

C=CCOC(C=C)C(F)F + ammonia (N) → NF + C=CCOC(C=C)CF
Broken: F-C in C=CCOC(C=C)C(F)F 121.1, N-H in ammonia (N) 107.2
Formed: F-N in NF 69.7, C-H in C=CCOC(C=C)CF 100.7
ΔH = 228.3 - 170.4 = 57.9 kcal/mol